## Electron affinities of radicals (computed, gas phase, 298.15 K, ±1.8 kJ/mol)

{"radical": "CCC=C[S]", "anion": "CCC=C[S-]", "electron_affinity_kj_per_mol": 205}
{"radical": "C[N]CCC1CCCN1", "anion": "C[N-]CCC1CCCN1", "electron_affinity_kj_per_mol": 102}
{"radical": "CNCCC1CCC[N]1", "anion": "CNCCC1CCC[N-]1", "electron_affinity_kj_per_mol": 106}
{"radical": "O=C([CH]CO)NO", "anion": "O=C([CH-]CO)NO", "electron_affinity_kj_per_mol": 217}
{"radical": "O=C(CCO)[N]O", "anion": "O=C(CCO)[N-]O", "electron_affinity_kj_per_mol": 272}
{"radical": "[O]NC(=O)CCO", "anion": "O=C(CCO)N[O-]", "electron_affinity_kj_per_mol": 218}